Electron affinities of radicals (calculated, gas phase, 298.15 K, machine-learned potential, ±0.02 eV):

radical: anion | electron affinity (eV)
CC#CC=N[CH]C(C)=O: CC#CC=N[CH-]C(C)=O | 2.009
[CH2]C(=O)CN=CC#CC: [CH2-]C(=O)CN=CC#CC | 2.039